Bonds broken and formed, computed (isolated molecules, 298.15 K, bond dissociation enthalpies in kJ/mol, ±3 kJ/mol)

NCc1cc(CO)c(N)o1 + ClCl → NCc1cc(C(O)Cl)c(N)o1 + Cl
Broken: C-H in NCc1cc(CO)c(N)o1 345.3, Cl-Cl in ClCl 242.0
Formed: C-Cl in NCc1cc(C(O)Cl)c(N)o1 294.0, H-Cl in Cl 431.1
ΔH = 587.3 - 725.1 = -137.8 kJ/mol

O=Cc1cc(Cc2ccccc2)c([N+](=O)[O-])o1 + N → NCc1ccccc1 + O=Cc1ccc([N+](=O)[O-])o1
Broken: C-C in O=Cc1cc(Cc2ccccc2)c([N+](=O)[O-])o1 424.2, N-H in N 448.6
Formed: C-N in NCc1ccccc1 305.6, C-H in O=Cc1ccc([N+](=O)[O-])o1 511.7
ΔH = 872.8 - 817.3 = 55.5 kJ/mol